**Bonds broken and formed, computed (gas phase, 298.15 K, bond dissociation enthalpies in kJ/mol, ±2 kJ/mol)**

C#Cc1ccc2nc(C#N)[nH]c2c1 + chlorine (ClCl) → C#Cc1cc2[nH]c(C#N)nc2cc1Cl + hydrogen chloride (Cl): ΔH -112.7 kJ/mol
  broken: C-H in C#Cc1ccc2nc(C#N)[nH]c2c1 479.6, Cl-Cl in chlorine (ClCl) 242.0
  formed: C-Cl in C#Cc1cc2[nH]c(C#N)nc2cc1Cl 403.2, H-Cl in hydrogen chloride (Cl) 431.1

C#Cc1ccc2nc(C)[nH]c2c1 + bromine (BrBr) → C#Cc1ccc2nc(Br)[nH]c2c1 + bromomethane (CBr): ΔH 10.8 kJ/mol
  broken: C-C in C#Cc1ccc2nc(C)[nH]c2c1 461.1, Br-Br in bromine (BrBr) 192.5
  formed: C-Br in C#Cc1ccc2nc(Br)[nH]c2c1 349.3, C-Br in bromomethane (CBr) 293.5